## Electron affinities of radicals, calculated (gas phase, 298.15 K, machine-learned potential, ±0.02 eV)

{"radical": "C=CCCNC(=O)[CH]N", "anion": "C=CCCNC(=O)[CH-]N", "electron_affinity_ev": 0.877}
{"radical": "CN(c1ccn[nH]1)C1CC(C(C)(C)C)C[N]CCC1N", "anion": "CN(c1ccn[nH]1)C1CC(C(C)(C)C)C[N-]CCC1N", "electron_affinity_ev": 1.395}
{"radical": "CC(C)COC(=O)[C](O)c1ccccc1", "anion": "CC(C)COC(=O)[C-](O)c1ccccc1", "electron_affinity_ev": 1.669}
{"radical": "COC(=O)C1[CH]C(=O)N(C)C1", "anion": "COC(=O)C1[CH-]C(=O)N(C)C1", "electron_affinity_ev": 1.733}
{"radical": "[CH2]C(=O)NCC(=O)C=CC", "anion": "[CH2-]C(=O)NCC(=O)C=CC", "electron_affinity_ev": 1.772}
{"radical": "COC(=O)[C]1CC(=O)N(C)C1", "anion": "COC(=O)[C-]1CC(=O)N(C)C1", "electron_affinity_ev": 1.869}
{"radical": "CC(=O)NCCC[CH]C#N", "anion": "CC(=O)NCCC[CH-]C#N", "electron_affinity_ev": 1.893}
{"radical": "[CH2]C(=O)NCCCCC#N", "anion": "[CH2-]C(=O)NCCCCC#N", "electron_affinity_ev": 1.911}
{"radical": "CC=CC(=O)[CH]NC(C)=O", "anion": "CC=CC(=O)[CH-]NC(C)=O", "electron_affinity_ev": 1.940}
{"radical": "Cc1cnccc1[NH]", "anion": "Cc1cnccc1[NH-]", "electron_affinity_ev": 2.234}
{"radical": "CN(C1=CC=N[N]1)C1CC(C(C)(C)C)CNCCC1N", "anion": "CN(c1ccn[n-]1)C1CC(C(C)(C)C)CNCCC1N", "electron_affinity_ev": 2.284}
{"radical": "[O]Cc1ccc(C(F)(F)F)s1", "anion": "[O-]Cc1ccc(C(F)(F)F)s1", "electron_affinity_ev": 2.688}
{"radical": "CC(C)COC(=O)C([O])c1ccccc1", "anion": "CC(C)COC(=O)C([O-])c1ccccc1", "electron_affinity_ev": 2.716}
{"radical": "C=CCC[N]C(=O)CN", "anion": "C=CCC[N-]C(=O)CN", "electron_affinity_ev": 2.924}
{"radical": "CC(=O)[N]CCCCC#N", "anion": "CC(=O)[N-]CCCCC#N", "electron_affinity_ev": 3.053}
{"radical": "CC=CC(=O)C[N]C(C)=O", "anion": "CC=CC(=O)C[N-]C(C)=O", "electron_affinity_ev": 3.083}
{"radical": "O=C(O)C1=CC=C[N]1", "anion": "O=C(O)c1ccc[n-]1", "electron_affinity_ev": 3.178}
{"radical": "[O]C(=O)c1ccc[nH]1", "anion": "O=C([O-])c1ccc[nH]1", "electron_affinity_ev": 3.688}
{"radical": "[O]P(=O)(O)c1ccc(C=O)cc1", "anion": "O=Cc1ccc(P(=O)([O-])O)cc1", "electron_affinity_ev": 4.675}